Geometry and vibrations (computed, gas phase, Å, at the energy minimum)

**C=C[C@@H]1C=C[C@H](C2CC2)C=C1, C11H14**

Harmonic vibrations (cm^-1): 31, 71, 94, 156, 161, 264, 273, 327, 380, 385, 492, 559, 579, 582, 682, 717, 755, 782, 833, 876, 883, 901, 934, 939, 943, 991, 999, 1002, 1018, 1031, 1034, 1048, 1075, 1116, 1140, 1150, 1168, 1184, 1202, 1219, 1223, 1282, 1286, 1315, 1345, 1364, 1406, 1407, 1443, 1454, 1473, 1515, 1682, 1683, 1729, 2977, 3001, 3139, 3140, 3143, 3149, 3150, 3151, 3155, 3171, 3173, 3226, 3235, 3239
Zero-point energy: 572.1 kJ/mol
Entropy at 298.15 K (vibrations below 60 cm^-1 counted as 60): 420.5 J/(mol K)
Rotational constants (GHz): 2.802, 0.575, 0.546

25
C=C[C@@H]1C=C[C@H](C2CC2)C=C1 C11H14
H -1.654 -1.126 -0.643
C 0.159 0.969 -1.032
C 2.601 -1.240 0.234
H -3.557 0.840 0.794
H -1.383 1.805 0.161
H 1.915 -2.011 -0.099
H 2.147 0.763 -1.656
H 4.277 -2.519 0.251
H -0.164 1.330 -2.001
H 4.586 -0.768 0.754
H -3.075 1.453 -1.582
H -3.472 -0.243 -2.112
C -0.340 0.374 1.329
H 1.269 -0.284 2.497
H -3.959 -0.862 0.285
C -1.995 -0.116 -0.452
C 1.441 0.655 -0.842
H -1.041 0.285 2.150
C 3.889 -1.526 0.423
C 0.941 0.059 1.523
C -3.093 0.401 -1.334
H 2.801 0.782 0.788
C 1.993 0.123 0.451
C -3.383 0.031 0.097
C -0.904 0.827 0.016

**COCCOC[C@H]1CO1, C6H12O3**

Harmonic vibrations (cm^-1): 28, 64, 80, 95, 131, 232, 261, 270, 302, 333, 406, 501, 603, 790, 866, 876, 881, 950, 1006, 1066, 1072, 1102, 1127, 1150, 1162, 1166, 1183, 1195, 1199, 1236, 1270, 1284, 1313, 1318, 1372, 1410, 1452, 1463, 1481, 1484, 1500, 1505, 1510, 1521, 1535, 2981, 2992, 3004, 3010, 3027, 3045, 3060, 3094, 3113, 3142, 3142, 3208
Zero-point energy: 475.9 kJ/mol
Entropy at 298.15 K (vibrations below 60 cm^-1 counted as 60): 421.4 J/(mol K)
Rotational constants (GHz): 6.111, 0.596, 0.568

21
COCCOC[C@H]1CO1 C6H12O3
H 0.249 -1.165 4.433
O -0.878 1.026 -2.667
C 0.530 -0.300 3.841
C 0.173 0.058 -2.550
H -0.297 0.529 -4.651
C -0.294 0.393 0.360
H -1.463 -0.641 -3.846
H 1.329 0.786 1.685
H -1.068 -1.272 -1.451
H 0.187 0.609 4.347
O 0.484 -0.623 -0.246
C 0.243 0.648 1.739
H 0.562 -1.890 -1.796
H 1.620 -0.260 3.755
H -0.249 1.316 -0.223
H 1.169 0.482 -2.615
H -0.200 1.571 2.133
C -0.680 0.099 -3.735
C -0.006 -1.006 -1.508
O -0.071 -0.438 2.577
H -1.341 0.079 0.420